## Tautomers, calculated (gas phase, 298.15 K, ±2 kJ/mol)

| tautomer A | tautomer B | ΔH (A to B) (kJ/mol) | ΔG (A to B) (kJ/mol) |
| --- | --- | --- | --- |
| CC(=O)c1c[nH]c(C(F)(F)F)n1 | C=C(O)C1C=NC(C(F)(F)F)=N1 | 142 | 144 |
| CC(=O)c1c[nH]c(C(F)(F)F)n1 | C=C(O)c1cnc(C(F)(F)F)[nH]1 | 53 | 55 |
| CC(=O)c1c[nH]c(C(F)(F)F)n1 | C=C(O)c1c[nH]c(C(F)(F)F)n1 | 47 | 50 |
| CC(=O)c1c[nH]c(C(F)(F)F)n1 | CC(=O)C1C=NC(C(F)(F)F)=N1 | 94 | 94 |
| CC(=O)c1c[nH]c(C(N)=O)n1 | CC(=O)C1=NC(C(N)=O)N=C1 | 117 | 116 |
| CC(=O)c1c[nH]c(C(N)=O)n1 | CC(=O)C1=NC(C(=N)O)N=C1 | 169 | 170 |
| CC(=O)c1c[nH]c(C(N)=O)n1 | C=C(O)C1=NC(C(N)=O)N=C1 | 144 | 147 |
| CC(=O)c1c[nH]c(C(N)=O)n1 | C=C(O)c1c[nH]c(C(N)=O)n1 | 48 | 51 |
| CC(=O)c1c[nH]c(C)n1 | C=C1NC=C(C(=C)O)N1 | 168 | 172 |
| CC(=O)c1c[nH]c(C)n1 | CC(=O)c1cnc(C)[nH]1 | -8 | -9 |
| CC(=O)c1c[nH]c(C)n1 | CC1=NC(=C(C)O)C=N1 | 53 | 57 |